Vibrations of F[C@@H]1CC[C@H]1c1ccncc1, C9H10FN (calculated, isolated molecules, harmonic):

Harmonic vibrations (cm^-1): 28, 103, 109, 183, 271, 306, 382, 390, 458, 506, 582, 641, 676, 750, 777, 810, 834, 890, 929, 945, 975, 982, 1005, 1008, 1033, 1092, 1095, 1112, 1120, 1138, 1212, 1236, 1240, 1247, 1256, 1265, 1267, 1288, 1359, 1375, 1411, 1443, 1491, 1512, 1534, 1603, 1650, 3052, 3074, 3079, 3084, 3141, 3154, 3170, 3172, 3190, 3192
Zero-point energy: 453.5 kJ/mol
Entropy at 298.15 K (vibrations below 60 cm^-1 counted as 60): 395.8 J/(mol K)
Rotational constants (GHz): 2.497, 0.698, 0.564